**Bond dissociation enthalpies, computed (isolated molecules, 298.15 K, some bonds left out, from a machine-learned potential, ±0.5 kcal/mol)**

NC1CCCNCCC1

| bond | radicals formed | bond dissociation enthalpy (kcal/mol) |
| --- | --- | --- |
| C-N | [NH2] + [CH]1CCCNCCC1 | 84.2 |
| N-H | [NH]C1CCCNCCC1 + [H] | 100.0 |
| C-H | N[C]1CCCNCCC1 + [H] | 88.6 |
| C-H | NC1[CH]CCNCCC1 + [H] | 95.4 |
| C-H | NC1C[CH]CNCCC1 + [H] | 94.6 |
| C-H | NC1CC[CH]NCCC1 + [H] | 89.8 |
| N-H | NC1CCC[N]CCC1 + [H] | 93.9 |

NC1CCCOC1

| bond | radicals formed | bond dissociation enthalpy (kcal/mol) |
| --- | --- | --- |
| C-N | [NH2] + [CH]1CCCOC1 | 87.7 |
| N-H | [NH]C1CCCOC1 + [H] | 100.7 |
| C-H | N[C]1CCCOC1 + [H] | 93.2 |
| C-H | NC1[CH]CCOC1 + [H] | 99.4 |
| C-H | NC1C[CH]COC1 + [H] | 100.2 |
| C-H | NC1CC[CH]OC1 + [H] | 96.4 |
| C-H | NC1[CH]OCCC1 + [H] | 96.4 |

NC1CCCSCC1

| bond | radicals formed | bond dissociation enthalpy (kcal/mol) |
| --- | --- | --- |
| C-N | [NH2] + [CH]1CCCSCC1 | 83.4 |
| N-H | [NH]C1CCCSCC1 + [H] | 99.6 |
| C-H | N[C]1CCCSCC1 + [H] | 89.4 |
| C-H | NC1[CH]CCSCC1 + [H] | 96.6 |
| C-H | NC1C[CH]CSCC1 + [H] | 97.3 |
| C-H | NC1CC[CH]SCC1 + [H] | 91.1 |
| C-H | NC1C[CH]SCCC1 + [H] | 94.5 |
| C-H | NC1[CH]CSCCC1 + [H] | 96.6 |

NC1CCN1CCO

| bond | radicals formed | bond dissociation enthalpy (kcal/mol) |
| --- | --- | --- |
| C-N | [NH2] + OCCN1[CH]CC1 | 91.4 |
| C-N | NC1CC[N]1 + [CH2]CO | 86.5 |
| C-C | [CH2]N1CCC1N + [CH2]O | 83.1 |
| C-O | [CH2]CN1CCC1N + [OH] | 97.8 |
| N-H | [NH]C1CCN1CCO + [H] | 103.0 |
| C-H | N[C]1CCN1CCO + [H] | 94.7 |
| C-H | NC1[CH]CN1CCO + [H] | 103.2 |
| C-H | NC1C[CH]N1CCO + [H] | 94.8 |
| C-H | NC1CCN1[CH]CO + [H] | 94.4 |
| C-H | NC1CCN1C[CH]O + [H] | 95.1 |
| O-H | NC1CCN1CC[O] + [H] | 107.7 |

NC1CCNC1(Br)C=O

| bond | radicals formed | bond dissociation enthalpy (kcal/mol) |
| --- | --- | --- |
| C-Br | NC1CCN[C]1C=O + [Br] | 50.6 |
| C-C | NC1CCN[C]1Br + [CH]=O | 79.4 |
| N-H | [NH]C1CCNC1(Br)C=O + [H] | 101.8 |
| C-H | NC1[CH]CNC1(Br)C=O + [H] | 99.1 |
| C-H | NC1C[CH]NC1(Br)C=O + [H] | 91.6 |
| N-H | NC1CC[N]C1(Br)C=O + [H] | 96.8 |
| C-H | NC1CCNC1(Br)[C]=O + [H] | 91.9 |

NC1CCNCNC1

| bond | radicals formed | bond dissociation enthalpy (kcal/mol) |
| --- | --- | --- |
| C-N | [NH2] + [CH]1CCNCNC1 | 84.2 |
| N-H | [NH]C1CCNCNC1 + [H] | 100.8 |
| C-H | N[C]1CCNCNC1 + [H] | 90.3 |
| C-H | NC1[CH]CNCNC1 + [H] | 97.7 |
| C-H | NC1C[CH]NCNC1 + [H] | 89.8 |
| N-H | NC1CC[N]CNC1 + [H] | 94.7 |
| C-H | NC1CCN[CH]NC1 + [H] | 91.9 |
| N-H | NC1CCNC[N]C1 + [H] | 94.8 |
| C-H | NC1[CH]NCNCC1 + [H] | 92.1 |

NC1CCOCN1

| bond | radicals formed | bond dissociation enthalpy (kcal/mol) |
| --- | --- | --- |
| C-N | [NH2] + [CH]1CCOCN1 | 86.2 |
| N-H | [NH]C1CCOCN1 + [H] | 102.2 |
| C-H | N[C]1CCOCN1 + [H] | 91.0 |
| C-H | NC1[CH]COCN1 + [H] | 101.5 |
| C-H | NC1C[CH]OCN1 + [H] | 98.8 |
| C-H | NC1CCO[CH]N1 + [H] | 95.8 |
| N-H | NC1CCOC[N]1 + [H] | 98.7 |

NC1CCSC1

| bond | radicals formed | bond dissociation enthalpy (kcal/mol) |
| --- | --- | --- |
| C-N | [NH2] + [CH]1CCSC1 | 85.7 |
| N-H | [NH]C1CCSC1 + [H] | 100.9 |
| C-H | N[C]1CCSC1 + [H] | 92.6 |
| C-H | NC1[CH]CSC1 + [H] | 98.4 |
| C-H | NC1C[CH]SC1 + [H] | 91.0 |
| C-H | NC1[CH]SCC1 + [H] | 91.4 |